# Heats of reaction (calculated, gas phase, 298.15 K, from a machine-learned potential, ±1 kcal/mol)

reaction: heat of reaction (kcal/mol); ΔG (kcal/mol)
COC(=O)c1ccc2ccc(C(F)(F)F)cc2n1 + chlorine, ClCl → COC(=O)c1nc2cc(C(F)(F)F)ccc2cc1Cl + hydrogen chloride, Cl: -23.5; -23.1
COC(=O)c1ccc2ccc(C(F)(F)F)cc2n1 + nitric acid, O[N+](=O)[O-] → COC(=O)c1nc2cc(C(F)(F)F)ccc2cc1[N+](=O)[O-] + water, O: -21.7; -20.2
COC(=O)c1ccc2ccc(C(F)(F)F)cc2n1 + water, O → methanol, CO + O=C(O)c1ccc2ccc(C(F)(F)F)cc2n1: 2.1; 1.2
COC(=O)c1ccc2ccc(C(F)(F)F)cc2n1 + chlorine, ClCl → COC(=O)c1ccc2c(Cl)cc(C(F)(F)F)cc2n1 + hydrogen chloride, Cl: -28.1; -27.5
COC(=O)c1ccc2ccc(C(F)(F)F)cc2n1 + chlorine, ClCl → O=C(OCCl)c1ccc2ccc(C(F)(F)F)cc2n1 + hydrogen chloride, Cl: -27.8; -26.7
COC(=O)c1ccc2ccc(C(F)(F)F)cc2n1 + methane, C → methyl formate, COC=O + Cc1ccc2ccc(C(F)(F)F)cc2n1: 4.8; 1.9
COC(=O)c1ccc2ccc(C(F)(F)F)cc2n1 + nitric acid, O[N+](=O)[O-] → COC(=O)c1ccc2cc([N+](=O)[O-])c(C(F)(F)F)cc2n1 + water, O: -21.0; -19.2
COC(=O)c1ccc2ccc(C(F)(F)F)cc2n1 + methane, C → COC(=O)c1ccc2ccc(C)cc2n1 + fluoroform, FC(F)F: 4.2; 2.0
COC(=O)c1c(CSC2COCSC2)cnn1CCO + chlorine, ClCl → COC(=O)c1c(CSC2COCSC2)cnn1CC(O)Cl + hydrogen chloride, Cl: -34.8; -33.9
COC(=O)c1c(CSC2COCSC2)cnn1CCO → C=Cn1ncc(CSC2COCSC2)c1C(=O)OC + water, O: 9.3; -2.4
COC(=O)c1c(CSC2COCSC2)cnn1CCO + methane, C → ethanol, CCO + COC(=O)c1c(CSC2COCSC2)cnn1C: 7.4; 4.0
COC(=O)c1c(CSC2COCSC2)cnn1CCO → COC(=O)c1c(CSC2COCSC2)cnn1CC=O + hydrogen, [H][H]: 20.8; 11.2
COC(=O)c1c(CSC2COCSC2)cnn1CCO + hydrogen peroxide, OO → COC(=O)c1c(CS(=O)C2COCSC2)cnn1CCO + water, O: -48.0; -47.6
COC(=O)c1c(CSC2COCSC2)cnn1CCO + chlorine, ClCl → COC(=O)c1c(C(Cl)SC2COCSC2)cnn1CCO + hydrogen chloride, Cl: -24.0; -24.4
COC(=O)c1c(CSC2COCSC2)cnn1CCO + hydrogen peroxide, OO → COC(=O)c1c(CSC2COCS(=O)C2)cnn1CCO + water, O: -51.3; -49.7
COC(=O)c1c(CSC2COCSC2)cnn1CCO + water, O → methanol, CO + O=C(O)c1c(CSC2COCSC2)cnn1CCO: 8.0; 6.2
NC(C(=O)NCC1CC1)c1ccccc1 + hydrogen, [H][H] → CCCCNC(=O)C(N)c1ccccc1: -36.5; -28.7
NC(C(=O)NCC1CC1)c1ccccc1 + nitric acid, O[N+](=O)[O-] → NC(C(=O)NCC1CC1)c1ccccc1[N+](=O)[O-] + water, O: -30.2; -27.7
NC(C(=O)NCC1CC1)c1ccccc1 + water, O → NC(C(=O)O)c1ccccc1 + aminomethylcyclopropane, NCC1CC1: 9.1; 6.9
NC(C(=O)NCC1CC1)c1ccccc1 + chlorine, ClCl → NC(C(=O)NCC1CC1)c1cccc(Cl)c1 + hydrogen chloride, Cl: -30.4; -29.2
NC(C(=O)NCC1CC1)c1ccccc1 + nitric acid, O[N+](=O)[O-] → NC(C(=O)NCC1CC1)c1ccc([N+](=O)[O-])cc1 + water, O: -30.5; -28.9
NC(C(=O)NCC1CC1)c1ccccc1 + methane, C → CC(=O)NCC1CC1 + aminomethylbenzene, NCc1ccccc1: 6.5; 2.4
NC(C(=O)NCC1CC1)c1ccccc1 + hydrogen, [H][H] → CC(C)CNC(=O)C(N)c1ccccc1: -39.0; -30.8
NC(C(=O)NCC1CC1)c1ccccc1 + chlorine, ClCl → NC(C(=O)NC(Cl)C1CC1)c1ccccc1 + hydrogen chloride, Cl: -32.2; -31.3